Bond lengths and angles (computed, isolated molecules, atoms numbered as in the SMILES, hydrogens last)

N[C@H](CBr)Cc1ccccc1:

bond: length (Å)
N1-C2: 1.460
C2-C3: 1.523
C3-Br4: 1.952
C2-C5: 1.534
C5-C6: 1.505
C6:C7: 1.396
C7:C8: 1.391
C8:C9: 1.390
C9:C10: 1.391
C10:C11: 1.391
C11:C6: 1.397

angle: value (degrees)
N1-C2-C3: 110.4
N1-C2-C5: 109.4
C3-C2-C5: 113.3
C2-C3-Br4: 112.8
C2-C5-C6: 113.4
C5-C6-C7: 120.8
C5-C6-C11: 120.7
C7-C6-C11: 118.5
C6-C7-C8: 120.8
C7-C8-C9: 120.1
C8-C9-C10: 119.6
C9-C10-C11: 120.1
C10-C11-C6: 120.8

C[Si](C)(C)c1nc2ccccc2cc1OC(=O)[C@H]1OCCCS1:

bond: length (Å)
C1-Si2: 1.867
Si2-C3: 1.859
Si2-C4: 1.869
Si2-C5: 1.899
C5:N6: 1.326
N6:C7: 1.364
C7:C8: 1.416
C8:C9: 1.370
C9:C10: 1.414
C10:C11: 1.370
C11:C12: 1.416
C12:C13: 1.412
C13:C14: 1.361
C14-O15: 1.397
O15-C16: 1.358
C16=O17: 1.200
C16-C18: 1.518
C18-O19: 1.392
O19-C20: 1.434
C20-C21: 1.517
C21-C22: 1.521
C22-S23: 1.811
C14:C5: 1.417
S23-C18: 1.823
C12:C7: 1.417

angle: value (degrees)
C1-Si2-C3: 110.9
C1-Si2-C4: 110.1
C1-Si2-C5: 108.6
C3-Si2-C4: 110.1
C3-Si2-C5: 106.6
C4-Si2-C5: 110.4
Si2-C5-N6: 116.7
Si2-C5-C14: 123.0
N6-C5-C14: 120.2
C5-N6-C7: 119.1
N6-C7-C8: 118.0
N6-C7-C12: 122.8
C8-C7-C12: 119.1
C7-C8-C9: 120.3

C[C@]1(C(F)F)CC[C@H]1CCO:

bond: length (Å)
C1-C2: 1.517
C2-C3: 1.508
C3-F4: 1.366
C3-F5: 1.368
C2-C6: 1.551
C6-C7: 1.543
C7-C8: 1.544
C8-C9: 1.519
C9-C10: 1.512
C10-O11: 1.426
C8-C2: 1.565

angle: value (degrees)
C1-C2-C3: 109.0
C1-C2-C6: 116.8
C1-C2-C8: 116.0
C3-C2-C6: 111.8
C3-C2-C8: 113.8
C6-C2-C8: 88.2
C2-C3-F4: 109.9
C2-C3-F5: 111.5
F4-C3-F5: 105.7
C2-C6-C7: 89.6
C6-C7-C8: 89.2
C7-C8-C9: 117.7
C7-C8-C2: 89.0
C9-C8-C2: 123.4

C[C@]1(C(F)F)CC[C@@H]1CCO:

bond: length (Å)
C1-C2: 1.519
C2-C3: 1.505
C3-F4: 1.366
C3-F5: 1.365
C2-C6: 1.548
C6-C7: 1.543
C7-C8: 1.543
C8-C9: 1.516
C9-C10: 1.512
C10-O11: 1.426
C8-C2: 1.562

angle: value (degrees)
C1-C2-C3: 109.5
C1-C2-C6: 112.2
C1-C2-C8: 114.3
C3-C2-C6: 115.7
C3-C2-C8: 115.9
C6-C2-C8: 88.0
C2-C3-F4: 109.9
C2-C3-F5: 111.2
F4-C3-F5: 106.0
C2-C6-C7: 88.5
C6-C7-C8: 88.8
C7-C8-C9: 118.3
C7-C8-C2: 88.0
C9-C8-C2: 121.9